# Calculated bond lengths and angles of CC(C)(C)C(=O)[C@@H]1CC[C@@H]2CCNC[C@H]2[C@H]1Nc1nc[nH]n1 (gas phase, atoms numbered as in the SMILES, hydrogens last)

bond,length (Å)
C1-C2,1.531
C2-C3,1.534
C2-C4,1.523
C2-C5,1.527
C5=O6,1.214
C5-C7,1.523
C7-C8,1.531
C8-C9,1.532
C9-C10,1.537
C10-C11,1.527
C11-C12,1.518
C12-N13,1.458
N13-C14,1.458
C14-C15,1.524
C15-C16,1.554
C16-N17,1.459
N17-C18,1.361
C18:N19,1.369
N19:C20,1.316
C20:N21,1.336
N21:N22,1.367
C16-C7,1.532
N22:C18,1.328
C15-C10,1.531
C1-H23,1.090
C1-H24,1.091
C1-H25,1.091
C3-H26,1.090
C3-H27,1.091
C3-H28,1.090
C4-H29,1.088
C4-H30,1.091
C4-H31,1.089
C7-H32,1.090
C8-H33,1.092
C8-H34,1.090
C9-H35,1.092
C9-H36,1.093
C10-H37,1.093
C11-H38,1.094
C11-H39,1.093
C12-H40,1.102
C12-H41,1.090
N13-H42,1.011
C14-H43,1.099
C14-H44,1.092
C15-H45,1.096
C16-H46,1.090
N17-H47,1.004
C20-H48,1.076
N21-H49,1.002

angle,value (degrees)
C1-C2-C3,109.5
C1-C2-C4,109.7
C1-C2-C5,110.2
C3-C2-C4,109.8
C3-C2-C5,107.9
C4-C2-C5,109.7
C2-C5-O6,121.4
C2-C5-C7,118.8
O6-C5-C7,119.8
C5-C7-C8,109.7
C5-C7-C16,109.9
C8-C7-C16,108.8
C7-C8-C9,110.3
C8-C9-C10,112.9